Deprotonation enthalpy by substituent, calculated (gas phase, 298.15 K, ±1.8 kJ/mol):

| substituent | molecule | product | deprotonation enthalpy (kJ/mol) |
| --- | --- | --- | --- |
| 4-nitrophenyl | NC(=S)Nc1ccc([N+](=O)[O-])cc1 | [NH-]C(=S)Nc1ccc([N+](=O)[O-])cc1 | 1366.6 |
| 4-pyridyl | NC(=S)Nc1ccncc1 | [NH-]C(=S)Nc1ccncc1 | 1389.1 |
| difluoromethyl | NC(=S)NC(F)F | [NH-]C(=S)NC(F)F | 1398.7 |
| 4-chlorophenyl | NC(=S)Nc1ccc(Cl)cc1 | [NH-]C(=S)Nc1ccc(Cl)cc1 | 1401.1 |
| acetoxy | CC(=O)ONC(N)=S | CC(=O)ONC([NH-])=S | 1405.2 |
| 2-furyl | NC(=S)Nc1ccco1 | [NH-]C(=S)Nc1ccco1 | 1413.3 |
| allyl | C=CCNC(N)=S | C=CCNC([NH-])=S | 1446.4 |
| ethyl | CCNC(N)=S | CCNC([NH-])=S | 1451.3 |